## Calculated geometry and vibrations (isolated molecules, Å, at the energy minimum)

### O=C(Nc1ccccn1)[C@H]1CCC[C@@H]2CCCC[C@@H]21, C16H22N2O

41
O=C(Nc1ccccn1)[C@H]1CCC[C@@H]2CCCC[C@@H]21
H -0.832 -1.971 -0.742
N -1.610 1.366 -1.056
H 0.407 -2.697 1.949
H 1.560 -1.254 -0.472
C 1.174 0.007 2.718
H 3.616 -1.016 0.694
C 1.048 -0.028 1.192
H 0.481 -0.705 3.175
H 1.722 0.735 0.791
H -1.466 -0.965 2.068
H 0.886 0.998 3.078
C -1.716 2.477 -4.573
C -0.888 -2.103 0.343
C -1.189 1.915 -3.421
C -3.006 2.994 -4.565
C 2.904 -1.731 1.117
H 3.277 0.438 2.787
C 0.486 -2.488 0.878
H -2.331 1.437 -0.356
C -0.376 0.342 0.756
H 3.187 -2.717 0.741
C 3.020 -1.689 2.637
C -3.724 2.923 -3.381
C -2.004 1.898 -2.286
C 1.503 -1.379 0.612
H 4.045 -1.909 2.938
H -2.359 -0.543 0.624
H 2.391 -2.464 3.084
H -0.194 1.507 -3.378
H -4.732 3.312 -3.322
H 0.833 -3.409 0.405
C -0.409 0.808 -0.697
H -0.704 1.200 1.355
H 2.658 -0.299 4.256
C 2.592 -0.326 3.168
H -1.611 -2.898 0.530
H -1.116 2.509 -5.472
O 0.531 0.711 -1.462
C -1.367 -0.810 0.991
H -3.443 3.439 -5.446
N -3.244 2.387 -2.258

Frequencies (harmonic, cm-1): 18, 37, 55, 76, 113, 130, 162, 206, 209, 226, 250, 298, 329, 353, 364, 369, 415, 418, 445, 477, 512, 529, 577, 604, 623, 629, 666, 689, 758, 761, 791, 795, 813, 852, 863, 870, 876, 892, 907, 908, 932, 979, 983, 992, 1006, 1010, 1014, 1016, 1035, 1066, 1068, 1077, 1092, 1111, 1119, 1124, 1152, 1165, 1166, 1178, 1182, 1212, 1241, 1271, 1275, 1288, 1294, 1305, 1308, 1327, 1332, 1344, 1354, 1362, 1369, 1383, 1384, 1388, 1393, 1400, 1409, 1422, 1469, 1485, 1489, 1492, 1495, 1496, 1498, 1506, 1512, 1556, 1629, 1645, 1749, 3005, 3015, 3016, 3017, 3021, 3023, 3026, 3029, 3038, 3054, 3061, 3062, 3071, 3073, 3075, 3078, 3084, 3178, 3195, 3218, 3259, 3614
Zero-point energy: 949 kJ/mol
Entropy at 298.15 K (vibrations below 60 cm^-1 counted as 60): 533.0 J/(mol K)
Rotational constants (GHz): 1.069, 0.168, 0.165

### C=CCCC(=N)CC(C)=O, C8H13NO

23
C=CCCC(=N)CC(C)=O
H 1.834 -0.403 2.024
C 0.159 1.349 1.379
H -2.274 -2.330 0.575
C -2.064 -1.299 0.329
H 1.321 -1.802 -0.926
H 2.295 0.831 -1.222
H 0.180 -2.092 -2.282
C 1.188 0.607 0.567
C 0.950 -1.439 -1.883
H 0.308 2.422 1.238
H 1.799 -1.417 -2.570
H -1.405 -0.817 2.252
H -1.951 1.613 1.593
C 1.254 0.924 -0.913
O -0.617 0.317 -2.263
C -1.284 0.989 0.993
C 0.416 -0.043 -1.741
N 1.990 -0.271 1.025
C -1.591 -0.455 1.245
H -1.470 1.231 -0.054
H 0.892 1.930 -1.114
H -2.253 -0.975 -0.687
H 0.322 1.129 2.436

Frequencies (harmonic, cm-1): 41, 58, 92, 109, 122, 128, 171, 214, 330, 345, 413, 435, 475, 521, 552, 620, 666, 794, 802, 857, 910, 911, 945, 956, 997, 1019, 1030, 1044, 1055, 1088, 1150, 1179, 1228, 1245, 1262, 1291, 1326, 1355, 1362, 1399, 1408, 1463, 1469, 1478, 1481, 1487, 1498, 1687, 1694, 1768, 3031, 3039, 3045, 3066, 3080, 3098, 3122, 3132, 3134, 3147, 3168, 3239, 3443
Zero-point energy: 518 kJ/mol
Entropy at 298.15 K (vibrations below 60 cm^-1 counted as 60): 441.4 J/(mol K)
Rotational constants (GHz): 1.468, 1.219, 0.928

### C=C[C@H](OC)O/C=C/c1ccc(OC)cc1, C13H16O3

32
C=C[C@H](OC)O/C=C/c1ccc(OC)cc1
H 5.119 -0.123 -1.825
H 2.087 -2.657 -3.318
C 1.634 -0.624 -3.582
H 4.846 -1.519 -0.758
H 3.401 0.537 -3.205
H 0.707 -2.269 -4.495
H -1.868 -1.946 2.397
O 3.286 -1.081 -1.959
C 0.381 1.223 -0.190
C -0.773 -0.544 1.191
H 1.015 0.117 -4.073
O 2.083 0.909 -1.776
C -1.592 1.701 1.215
H -5.190 0.912 3.009
C -0.659 0.781 0.741
C -2.719 0.011 2.500
C 1.468 -1.923 -3.811
C -4.619 0.468 3.827
H -1.524 2.732 0.893
H 0.998 -0.668 -0.964
H -3.318 2.081 2.423
H -0.049 -1.284 0.878
C 1.111 0.408 -0.954
C 2.663 -0.053 -2.653
O -3.674 -0.465 3.345
C -2.618 1.333 2.085
C 4.391 -0.634 -1.190
H 0.548 2.290 -0.277
H -4.134 1.261 4.401
H 4.072 0.041 -0.397
C -1.786 -0.926 2.048
H -5.288 -0.089 4.474

Frequencies (harmonic, cm-1): 14, 36, 41, 57, 88, 96, 122, 154, 163, 203, 221, 230, 265, 278, 293, 336, 393, 418, 424, 467, 471, 534, 565, 583, 602, 649, 726, 734, 795, 816, 831, 854, 873, 938, 952, 963, 970, 974, 979, 1016, 1029, 1044, 1084, 1114, 1121, 1132, 1180, 1183, 1190, 1197, 1213, 1232, 1248, 1281, 1314, 1318, 1334, 1342, 1367, 1394, 1402, 1452, 1452, 1479, 1484, 1500, 1506, 1518, 1520, 1555, 1622, 1662, 1698, 1713, 3019, 3021, 3026, 3086, 3097, 3155, 3156, 3160, 3168, 3175, 3181, 3181, 3193, 3204, 3218, 3257
Zero-point energy: 696 kJ/mol
Entropy at 298.15 K (vibrations below 60 cm^-1 counted as 60): 545.1 J/(mol K)
Rotational constants (GHz): 1.357, 0.180, 0.177